Distorted molecules: calculated positions (Å) and forces (eV/Å, ±0.009); atoms in the order of the SMILES, hydrogens last

# COCC(=O)O[C@H](C)CC1CC1

Energy above the relaxed shape: 2.941 eV

| atom | x (Å) | y (Å) | z (Å) | Fx (eV/Å) | Fy (eV/Å) | Fz (eV/Å) |
| --- | --- | --- | --- | --- | --- | --- |
| C1 | -3.689 | 1.388 | -1.718 | 2.576 | -0.064 | 0.190 |
| O2 | -2.761 | 2.522 | -1.412 | -4.301 | -1.888 | -0.235 |
| C3 | -1.559 | 2.048 | -1.280 | 6.815 | 2.094 | 1.532 |
| C4 | -1.100 | 1.239 | -0.075 | -8.354 | 2.071 | 1.344 |
| O5 | -2.025 | 1.035 | 0.719 | 1.307 | -1.103 | 0.392 |
| O6 | 0.099 | 1.018 | 0.082 | 5.411 | -0.769 | -1.181 |
| C7 | 0.604 | 0.159 | 1.095 | -0.243 | 2.119 | 3.830 |
| C8 | 0.816 | 1.121 | 2.447 | 0.493 | -2.435 | -2.645 |
| C9 | 1.910 | -0.456 | 0.737 | -1.099 | -2.491 | 2.621 |
| C10 | 1.683 | -1.433 | -0.344 | 0.403 | -1.416 | -3.056 |
| C11 | 2.719 | -2.538 | -0.582 | -4.965 | -0.953 | -2.860 |
| C12 | 1.224 | -2.893 | -0.122 | -0.736 | 0.701 | -0.189 |
| H13 | -3.406 | 0.982 | -2.687 | 0.201 | 0.019 | -0.199 |
| H14 | -4.597 | 1.854 | -1.829 | -2.267 | 0.688 | 0.134 |
| H15 | -3.642 | 0.550 | -0.989 | -0.134 | 1.074 | -0.146 |
| H16 | -1.083 | 1.502 | -2.034 | 0.070 | -0.751 | -2.462 |
| H17 | -0.878 | 2.981 | -1.168 | -0.690 | -1.228 | -0.353 |
| H18 | -0.185 | -0.545 | 1.311 | -0.003 | -0.417 | 0.085 |
| H19 | -0.137 | 1.584 | 2.527 | -0.619 | 0.427 | 0.852 |
| H20 | 1.142 | 0.430 | 3.267 | -0.441 | 1.066 | -0.544 |
| H21 | 1.577 | 1.842 | 2.123 | -0.088 | -0.163 | 0.540 |
| H22 | 2.243 | -1.034 | 1.752 | -0.553 | 1.288 | -2.378 |
| H23 | 2.620 | 0.284 | 0.522 | 1.125 | 0.914 | -0.423 |
| H24 | 1.271 | -0.970 | -1.330 | 0.844 | -0.766 | 1.839 |
| H25 | 2.724 | -3.016 | -1.580 | 0.832 | 0.986 | 0.439 |
| H26 | 3.437 | -2.845 | 0.066 | 1.982 | -0.308 | 1.876 |
| H27 | 1.106 | -3.169 | 0.933 | 0.016 | 0.057 | -0.453 |
| H28 | 0.383 | -3.380 | -0.822 | 2.421 | 1.247 | 1.449 |

# CC(C)C/C(Cc1ccccc1)=N/O

Energy above the relaxed shape: 0.818 eV

| atom | x (Å) | y (Å) | z (Å) | Fx (eV/Å) | Fy (eV/Å) | Fz (eV/Å) |
| --- | --- | --- | --- | --- | --- | --- |
| C1 | 0.578 | 0.883 | -1.849 | 0.645 | -0.337 | -2.168 |
| C2 | 0.725 | -0.611 | -1.612 | -0.039 | 0.130 | 0.876 |
| C3 | 0.925 | -1.371 | -2.887 | 2.332 | -0.467 | -0.896 |
| C4 | 1.904 | -0.928 | -0.637 | -2.742 | 3.994 | 0.708 |
| C5 | 1.645 | -0.298 | 0.739 | 1.363 | 0.046 | -0.282 |
| C6 | 0.541 | -0.870 | 1.616 | -0.089 | 1.068 | -0.220 |
| C7 | -0.807 | -0.127 | 1.402 | 1.752 | -0.300 | 0.775 |
| C8 | -0.897 | 1.253 | 1.517 | 1.038 | -0.234 | -0.422 |
| C9 | -2.126 | 1.843 | 1.269 | 2.125 | 4.078 | 1.259 |
| C10 | -3.240 | 1.161 | 1.046 | -3.080 | -2.705 | -0.850 |
| C11 | -3.182 | -0.263 | 0.981 | 2.021 | 2.248 | 0.335 |
| C12 | -1.941 | -0.862 | 1.154 | -1.066 | -0.732 | -0.184 |
| N13 | 2.518 | 0.608 | 1.098 | -1.351 | -1.454 | -0.893 |
| O14 | 2.247 | 1.066 | 2.376 | -1.828 | -1.099 | 0.301 |
| H15 | 0.386 | 1.452 | -0.990 | -0.194 | 0.583 | 1.388 |
| H16 | -0.276 | 1.048 | -2.534 | 0.485 | 0.023 | 0.161 |
| H17 | 1.510 | 1.287 | -2.323 | -0.768 | -0.257 | 0.265 |
| H18 | -0.229 | -0.936 | -1.178 | 0.218 | -0.171 | 0.159 |
| H19 | 0.164 | -1.191 | -3.615 | -0.661 | 0.062 | -0.358 |
| H20 | 1.915 | -1.064 | -3.404 | -1.387 | -0.419 | 0.863 |
| H21 | 1.006 | -2.463 | -2.698 | -0.138 | 0.592 | -0.150 |
| H22 | 2.758 | -0.447 | -1.025 | 1.295 | 0.074 | -0.513 |
| H23 | 1.961 | -1.928 | -0.508 | 0.625 | -3.302 | 0.213 |
| H24 | 0.876 | -0.782 | 2.663 | -0.302 | -0.099 | -0.367 |
| H25 | 0.427 | -1.921 | 1.345 | -0.084 | 0.075 | 0.121 |
| H26 | 0.026 | 1.834 | 1.703 | -0.847 | -0.305 | -0.045 |
| H27 | -2.171 | 2.971 | 1.376 | -0.029 | -1.446 | -0.308 |
| H28 | -4.207 | 1.656 | 0.886 | 0.549 | -0.170 | 0.106 |
| H29 | -4.007 | -0.838 | 0.761 | -1.745 | -1.051 | -0.326 |
| H30 | -1.874 | -1.941 | 1.105 | 0.046 | -0.029 | -0.053 |
| H31 | 2.943 | 1.645 | 2.524 | 1.856 | 1.606 | 0.503 |